Bond dissociation enthalpies (computed, gas phase, 298.15 K, ±2 kJ/mol)

COCSCBr:

bond	radicals formed	bond dissociation enthalpy (kJ/mol)
C-O	[CH3] (methyl radical) + [O]CSCBr	352.0
C-O	C[O] (methoxy radical) + [CH2]SCBr	338.1
C-S	[CH2]OC + [S]CBr	308.8
C-S	COC[S] + [CH2]Br	307.8
C-Br	[CH2]SCOC + [Br] (bromine atom)	265.8
C-H	[CH2]OCSCBr + [H] (hydrogen atom)	407.2
C-H	CO[CH]SCBr + [H] (hydrogen atom)	392.8
C-H	COCS[CH]Br + [H] (hydrogen atom)	399.4

CCCNS(=O)(=O)c1cccc(N)c1:

bond	radicals formed	bond dissociation enthalpy (kJ/mol)
C-C	[CH3] (methyl radical) + [CH2]CNS(=O)(=O)c1cccc(N)c1	377.4
C-C	[CH2]C (ethyl radical) + [CH2]NS(=O)(=O)c1cccc(N)c1	355.2
C-N	[CH2]CC + [NH]S(=O)(=O)c1cccc(N)c1	376.5
N-S	CCC[NH] + Nc1cccc([S](=O)=O)c1	310.9
C-S	CCCN[S](=O)=O + Nc1c[c]ccc1	358.4
C-N	CCCNS(=O)(=O)c1c[c]ccc1 + [NH2] (amino radical)	440.4
C-H	[CH2]CCNS(=O)(=O)c1cccc(N)c1 + [H] (hydrogen atom)	425.7
C-H	C[CH]CNS(=O)(=O)c1cccc(N)c1 + [H] (hydrogen atom)	415.0
C-H	CC[CH]NS(=O)(=O)c1cccc(N)c1 + [H] (hydrogen atom)	396.9
N-H	CCC[N]S(=O)(=O)c1cccc(N)c1 + [H] (hydrogen atom)	427.8
C-H	CCCNS(=O)(=O)c1[c]ccc(N)c1 + [H] (hydrogen atom)	482.2
C-H	CCCNS(=O)(=O)c1c[c]cc(N)c1 + [H] (hydrogen atom)	472.2
C-H	CCCNS(=O)(=O)c1cc[c]c(N)c1 + [H] (hydrogen atom)	475.1
N-H	CCCNS(=O)(=O)c1cccc([NH])c1 + [H] (hydrogen atom)	388.2
C-H	CCCNS(=O)(=O)c1[c]c(N)ccc1 + [H] (hydrogen atom)	480.7

COCC(=O)OCC(C)=O:

bond	radicals formed	bond dissociation enthalpy (kJ/mol)
C-O	[CH3] (methyl radical) + CC(=O)COC(=O)C[O]	357.7
C-O	C[O] (methoxy radical) + [CH2]C(=O)OCC(C)=O	333.4
C-C	[CH2]OC + CC(=O)CO[C]=O	374.7
C-O	COC[C]=O + CC(=O)C[O]	412.0
C-O	COCC([O])=O + [CH2]C(C)=O	348.9
C-C	[CH2]OC(=O)COC + C[C]=O (acetyl radical)	343.6
C-C	COCC(=O)OC[C]=O + [CH3] (methyl radical)	359.0
C-H	[CH2]OCC(=O)OCC(C)=O + [H] (hydrogen atom)	408.5
C-H	CO[CH]C(=O)OCC(C)=O + [H] (hydrogen atom)	369.7
C-H	COCC(=O)O[CH]C(C)=O + [H] (hydrogen atom)	381.3
C-H	[CH2]C(=O)COC(=O)COC + [H] (hydrogen atom)	406.3